Computed conformers (gas phase, atoms numbered as in the SMILES, hydrogens last, machine-learned potential, ±0.1 kcal/mol):

**C=C[C@@H](N/C=C/C(=C)C)[Si](C)(C)C**

conformer,shape,energy above the lowest (kcal/mol)
1,C1-C2-C3-N4 146°; C2-C3-N4-C5 -75°; C3-N4-C5-C6 12°; C5-C6-C7-C8 -180°; C2-C3-Si10-C11 71°,0.00
2,C1-C2-C3-N4 -11°; C2-C3-N4-C5 -67°; C3-N4-C5-C6 156°; C5-C6-C7-C8 180°; C2-C3-Si10-C11 166°,0.12
3,C1-C2-C3-N4 137°; C2-C3-N4-C5 -64°; C3-N4-C5-C6 -150°; C5-C6-C7-C8 179°; C2-C3-Si10-C11 -170°,0.57
4,C1-C2-C3-N4 132°; C2-C3-N4-C5 73°; C3-N4-C5-C6 -143°; C5-C6-C7-C8 -180°; C2-C3-Si10-C11 -167°,1.75

**C=C[C@@H](N/C=C\C(=C)C)[Si](C)(C)C**

conformer,shape,energy above the lowest (kcal/mol)
1,C1-C2-C3-N4 -11°; C2-C3-N4-C5 -69°; C3-N4-C5-C6 155°; C5-C6-C7-C8 32°; C2-C3-Si10-C11 166°,0.00
2,C1-C2-C3-N4 -11°; C2-C3-N4-C5 -68°; C3-N4-C5-C6 158°; C5-C6-C7-C8 -180°; C2-C3-Si10-C11 166°,1.05
3,C1-C2-C3-N4 137°; C2-C3-N4-C5 -64°; C3-N4-C5-C6 -155°; C5-C6-C7-C8 -177°; C2-C3-Si10-C11 -49°,1.74
4,C1-C2-C3-N4 -18°; C2-C3-N4-C5 -160°; C3-N4-C5-C6 154°; C5-C6-C7-C8 31°; C2-C3-Si10-C11 -64°,2.05
5,C1-C2-C3-N4 136°; C2-C3-N4-C5 -63°; C3-N4-C5-C6 -160°; C5-C6-C7-C8 40°; C2-C3-Si10-C11 69°,2.22

**C=C[C@@H](N/C=C\C(=C)C)c1ccc(Cl)cc1**

conformer,shape,energy above the lowest (kcal/mol)
1,C1-C2-C3-N4 117°; C2-C3-N4-C5 -175°; C3-N4-C5-C6 150°; C5-C6-C7-C8 34°; C2-C3-C10-C11 -78°,0.00
2,C1-C2-C3-N4 120°; C2-C3-N4-C5 -174°; C3-N4-C5-C6 155°; C5-C6-C7-C8 178°; C2-C3-C10-C11 92°,0.95
3,C1-C2-C3-N4 -123°; C2-C3-N4-C5 -171°; C3-N4-C5-C6 -157°; C5-C6-C7-C8 180°; C2-C3-C10-C11 -97°,1.02
4,C1-C2-C3-N4 -135°; C2-C3-N4-C5 51°; C3-N4-C5-C6 150°; C5-C6-C7-C8 35°; C2-C3-C10-C11 106°,1.07
5,C1-C2-C3-N4 124°; C2-C3-N4-C5 -64°; C3-N4-C5-C6 -153°; C5-C6-C7-C8 -180°; C2-C3-C10-C11 -78°,1.13

**C=C[C@@H](N/C=C/C(=O)O)C(=O)OC**

conformer,shape,energy above the lowest (kcal/mol)
1,C1-C2-C3-N4 128°; C2-C3-N4-C5 -78°; C3-N4-C5-C6 6°; C5-C6-C7-O8 180°; C6-C7-O9-H21 180°,0.00
2,C1-C2-C3-N4 124°; C2-C3-N4-C5 -177°; C3-N4-C5-C6 10°; C5-C6-C7-O8 -1°; C6-C7-O9-H21 -180°,1.12
3,C1-C2-C3-N4 -2°; C2-C3-N4-C5 -82°; C3-N4-C5-C6 8°; C5-C6-C7-O8 180°; C6-C7-O9-H21 -180°,1.52
4,C1-C2-C3-N4 -117°; C2-C3-N4-C5 -151°; C3-N4-C5-C6 -158°; C5-C6-C7-O8 1°; C6-C7-O9-H21 180°,2.25